Calculated geometry and vibrations (isolated molecules, Å, at the energy minimum)

CC(=O)N(C[C@H]1CC[C@H](N)O[C@@H]1C)c1ncon1, C11H18N4O3

Vibrational wavenumbers, cm⁻¹: 22, 29, 40, 61, 82, 89, 154, 172, 197, 209, 209, 239, 252, 286, 310, 333, 356, 381, 409, 418, 449, 452, 482, 526, 527, 580, 591, 611, 622, 693, 766, 808, 839, 863, 881, 900, 916, 926, 935, 967, 978, 993, 998, 1022, 1035, 1064, 1071, 1086, 1118, 1122, 1153, 1166, 1167, 1173, 1200, 1219, 1256, 1278, 1282, 1302, 1322, 1336, 1346, 1354, 1375, 1387, 1398, 1402, 1410, 1418, 1423, 1437, 1454, 1467, 1482, 1486, 1490, 1495, 1499, 1506, 1555, 1621, 1671, 1752, 2947, 2991, 3017, 3029, 3033, 3047, 3070, 3080, 3099, 3102, 3127, 3135, 3148, 3158, 3176, 3275, 3506, 3593
Zero-point energy: 190.0 kcal/mol
Entropy at 298.15 K (vibrations below 60 cm^-1 counted as 60): 555.9 J/(mol K)
Rotational constants (GHz): 0.648, 0.257, 0.228

36
CC(=O)N(C[C@H]1CC[C@H](N)O[C@@H]1C)c1ncon1
H -0.732 -2.370 -3.936
H -1.060 -3.842 -2.978
H 1.825 0.092 -1.175
H 1.777 -0.324 1.920
O -1.490 1.227 -3.949
H 0.164 -0.396 3.595
H -0.252 2.868 -3.952
C -0.406 1.880 -3.554
C -0.347 0.046 -2.599
C -1.089 -2.758 -2.985
H -0.048 1.161 0.011
C -0.239 -2.295 -1.836
C 1.349 0.603 1.509
N -0.877 1.232 4.302
H -0.143 1.516 4.937
C -0.780 -0.598 1.014
C -0.323 0.506 3.204
C 0.356 0.223 0.409
N 0.138 -0.950 -1.777
H -1.323 2.074 3.961
H 3.054 1.831 1.901
H 3.120 1.016 0.337
O 0.678 1.296 2.554
H -1.899 1.033 1.883
H -2.134 -0.512 2.703
H 2.044 2.402 0.567
C 1.061 -0.528 -0.715
N -1.462 -0.012 -3.287
N 0.346 1.234 -2.729
O 0.150 -3.063 -0.981
H -0.385 -1.569 1.326
C -1.395 0.118 2.208
H -1.545 -0.802 0.263
H 1.514 -1.440 -0.334
H -2.113 -2.414 -2.864
C 2.462 1.516 1.045

CC(=O)N(C[C@H]1CC[C@@H](N)O[C@H]1C)c1ncon1, C11H18N4O3

Vibrational wavenumbers, cm⁻¹: 18, 35, 54, 69, 84, 99, 160, 175, 193, 211, 227, 249, 268, 272, 316, 337, 375, 391, 410, 437, 445, 458, 478, 528, 537, 593, 599, 612, 644, 719, 768, 798, 835, 864, 867, 910, 916, 920, 929, 972, 976, 985, 992, 1004, 1034, 1053, 1056, 1064, 1116, 1121, 1131, 1161, 1167, 1171, 1213, 1220, 1243, 1273, 1301, 1304, 1323, 1329, 1347, 1365, 1371, 1384, 1399, 1403, 1410, 1421, 1427, 1436, 1454, 1467, 1484, 1490, 1491, 1496, 1506, 1516, 1554, 1620, 1670, 1749, 2953, 2984, 3022, 3035, 3047, 3054, 3070, 3078, 3107, 3109, 3127, 3135, 3148, 3175, 3176, 3276, 3509, 3597
Zero-point energy: 190.2 kcal/mol
Entropy at 298.15 K (vibrations below 60 cm^-1 counted as 60): 550.3 J/(mol K)
Rotational constants (GHz): 0.722, 0.281, 0.227

36
CC(=O)N(C[C@H]1CC[C@@H](N)O[C@H]1C)c1ncon1
H -0.543 3.348 0.119
C -0.637 0.611 -0.245
H -0.531 1.133 -1.201
N -2.934 -0.919 2.945
C 2.890 -2.525 -0.912
C 1.921 -1.712 -0.100
H -0.753 -1.404 -1.043
C -2.585 -0.350 1.684
N 1.617 -0.413 -0.514
H -0.045 2.699 1.689
C -0.888 2.832 1.015
C -1.828 -1.347 0.831
H -2.469 -2.206 0.635
C 2.020 0.149 -1.707
H -0.963 -1.703 1.394
H 3.172 -3.375 -0.301
H 1.253 1.378 0.465
H -1.624 3.455 1.519
O 1.422 -2.150 0.916
C -1.375 -0.708 -0.479
O 2.702 0.497 -3.693
H -2.447 1.668 0.124
H -3.384 -0.227 3.529
C 2.455 1.642 -3.072
H 2.629 2.550 -3.624
H 0.711 -0.082 1.305
N 2.035 1.523 -1.859
C -1.502 1.495 0.659
H 2.420 -2.869 -1.831
H -3.508 -0.041 1.175
N 2.387 -0.519 -2.775
H -2.099 -1.229 3.425
C 0.759 0.418 0.344
H -2.251 -0.500 -1.099
O -1.792 0.829 1.880
H 3.766 -1.949 -1.198

CC(=O)N(C[C@H]1CC[C@@H](N)O[C@@H]1C)c1ncon1, C11H18N4O3

Vibrational wavenumbers, cm⁻¹: 19, 26, 42, 63, 78, 92, 151, 172, 200, 212, 216, 248, 258, 307, 317, 351, 360, 389, 406, 420, 440, 459, 489, 499, 550, 582, 606, 611, 689, 707, 765, 804, 808, 850, 870, 897, 909, 916, 926, 960, 974, 978, 992, 1020, 1033, 1052, 1064, 1073, 1106, 1131, 1140, 1159, 1166, 1169, 1178, 1212, 1258, 1262, 1285, 1300, 1320, 1332, 1349, 1371, 1387, 1390, 1398, 1402, 1409, 1417, 1423, 1436, 1440, 1466, 1485, 1486, 1489, 1495, 1504, 1506, 1554, 1621, 1665, 1751, 2959, 3019, 3032, 3046, 3050, 3070, 3077, 3094, 3099, 3109, 3127, 3134, 3147, 3158, 3177, 3275, 3523, 3613
Zero-point energy: 190.2 kcal/mol
Entropy at 298.15 K (vibrations below 60 cm^-1 counted as 60): 553.2 J/(mol K)
Rotational constants (GHz): 0.663, 0.271, 0.233

36
CC(=O)N(C[C@H]1CC[C@@H](N)O[C@@H]1C)c1ncon1
H -3.306 -1.250 2.886
C 2.236 -0.516 -2.412
H 1.940 -2.465 -1.574
H -3.845 -2.421 1.648
O -2.768 -1.245 -0.224
H 0.504 -0.904 -3.436
H 1.535 2.888 -0.409
N 1.501 -0.879 -3.595
C 0.399 0.379 -0.350
H -1.022 1.798 0.458
C 1.877 -1.427 -1.250
O 2.102 0.855 -2.017
N -0.249 1.326 2.710
H 0.076 1.054 -2.360
N -1.485 -0.074 1.219
H -1.715 0.638 -0.692
H -0.286 -1.349 -1.436
C -2.423 -1.070 0.926
H 0.287 -1.719 0.170
C 0.135 1.148 3.928
N -0.908 -0.710 3.454
H 1.685 -0.226 -4.343
C 0.886 2.708 -1.265
H 2.616 -1.272 -0.462
O -0.213 -0.016 4.459
C -1.000 0.768 0.116
H 0.692 1.827 4.550
C 0.808 1.224 -1.558
C 0.492 -1.103 -0.707
C -2.999 -1.877 2.054
H 3.295 -0.600 -2.646
H -0.097 3.126 -1.056
H 1.302 3.224 -2.128
C -0.911 0.140 2.455
H -2.258 -2.575 2.438
H 1.116 0.596 0.449